Relaxed molecules: computed positions (Å); atoms in the order of the SMILES, hydrogens last

atom	x (Å)	y (Å)	z (Å)
C1	0.583	-1.748	-1.491
C2	1.025	-0.296	-1.385
C3	0.086	0.612	-0.570
C4	0.681	2.024	-0.542
C5	-1.290	0.681	-1.231
C6	-0.046	0.091	0.841
C7	-1.167	-0.299	1.522
C8	-0.900	-0.743	2.849
C9	0.427	-0.686	3.158
S10	1.350	-0.092	1.843
H11	-0.358	-1.844	-2.030
H12	0.453	-2.189	-0.503
H13	1.329	-2.336	-2.025
H14	2.019	-0.253	-0.932
H15	1.122	0.138	-2.385
H16	0.058	2.693	0.049
H17	0.754	2.421	-1.556
H18	1.680	2.020	-0.106
H19	-1.935	1.388	-0.707
H20	-1.180	1.021	-2.261
H21	-1.787	-0.287	-1.243
H22	-2.156	-0.271	1.092
H23	-1.657	-1.087	3.535
H24	0.909	-0.956	4.081

Bonds of each atom but hydrogen, with their lengths:
C1: C2 1.521, H11 1.089, H12 1.090, H13 1.090
C2: C1 1.521, C3 1.540, H14 1.093, H15 1.094
C3: C2 1.540, C4 1.532, C5 1.528, C6 1.510
C4: C3 1.532, H16 1.089, H17 1.091, H18 1.090
C5: C3 1.528, H19 1.091, H20 1.090, H21 1.088
C6: C3 1.510, C7 1.368, S10 1.728
C7: C6 1.368, C8 1.425, H22 1.079
C8: C7 1.425, C9 1.364, H23 1.078
C9: C8 1.364, S10 1.713, H24 1.076
S10: C6 1.728, C9 1.713

Aromatic bonds: C6:C7, C6:S10, C7:C8, C8:C9, C9:S10

SMILES: CCC(C)(C)c1cccs1

---

atom	x (Å)	y (Å)	z (Å)
C1	1.285	0.285	3.970
C2	-0.144	-0.189	3.971
O3	-0.753	-0.436	4.995
C4	-0.799	-0.346	2.672
C5	-2.059	-0.739	2.329
C6	-2.118	-0.703	0.913
C7	-0.887	-0.287	0.480
C8	-0.327	-0.050	-0.840
C9	-1.082	-0.304	-1.989
C10	-0.558	-0.084	-3.250
C11	0.746	0.396	-3.405
N12	1.255	0.668	-4.672
C13	1.503	0.654	-2.260
C14	0.974	0.434	-0.999
O15	-0.076	-0.066	1.544
H16	1.348	1.274	3.517
H17	1.647	0.319	4.993
H18	1.904	-0.382	3.371
H19	-2.830	-1.015	3.025
H20	-2.962	-0.947	0.292
H21	-2.091	-0.681	-1.897
H22	-1.162	-0.280	-4.127
H23	0.839	0.137	-5.417
H24	2.259	0.672	-4.731
H25	2.512	1.031	-2.362
H26	1.576	0.637	-0.124

Bonds of each atom but hydrogen, with their lengths:
C1: C2 1.506, H16 1.090, H17 1.086, H18 1.089
C2: C1 1.506, O3 1.217, C4 1.463
O3: C2 1.217
C4: C2 1.463, C5 1.364, O15 1.369
C5: C4 1.364, C6 1.418, H19 1.075
C6: C5 1.418, C7 1.370, H20 1.076
C7: C6 1.370, C8 1.453, O15 1.356
C8: C7 1.453, C9 1.398, C14 1.397
C9: C8 1.398, C10 1.383, H21 1.081
C10: C9 1.383, C11 1.398, H22 1.083
C11: C10 1.398, N12 1.392, C13 1.397
N12: C11 1.392, H23 1.005, H24 1.006
C13: C11 1.397, C14 1.385, H25 1.082
C14: C8 1.397, C13 1.385, H26 1.081
O15: C4 1.369, C7 1.356

Double bond: C2=O3
Aromatic bonds: C4:C5, C4:O15, C5:C6, C6:C7, C7:O15, C8:C9, C8:C14, C9:C10, C10:C11, C11:C13, C13:C14

SMILES: CC(=O)c1ccc(-c2ccc(N)cc2)o1